**Enthalpies of homolysis (computed, isolated molecules, 298.15 K, some bonds left out, machine-learned potential, ±0.5 kcal/mol)**

NC(=O)CC=NCC(F)(F)F

{"bond": "C-F", "radicals_formed": "NC(=O)CC=NC[C](F)F + fluorine atom, [F]", "enthalpy_of_homolysis_kcal_per_mol": 128.0}
{"bond": "N-H", "radicals_formed": "[NH]C(=O)CC=NCC(F)(F)F + hydrogen atom, [H]", "enthalpy_of_homolysis_kcal_per_mol": 113.9}
{"bond": "C-N", "radicals_formed": "amino radical, [NH2] + O=[C]CC=NCC(F)(F)F", "enthalpy_of_homolysis_kcal_per_mol": 100.8}
{"bond": "C-H", "radicals_formed": "NC(=O)C[C]=NCC(F)(F)F + hydrogen atom, [H]", "enthalpy_of_homolysis_kcal_per_mol": 97.5}
{"bond": "C-H", "radicals_formed": "NC(=O)CC=N[CH]C(F)(F)F + hydrogen atom, [H]", "enthalpy_of_homolysis_kcal_per_mol": 91.7}
{"bond": "C-C", "radicals_formed": "[CH2]C(N)=O + [CH]=NCC(F)(F)F", "enthalpy_of_homolysis_kcal_per_mol": 89.0}
{"bond": "C-C", "radicals_formed": "[CH2]N=CCC(N)=O + F[C](F)F", "enthalpy_of_homolysis_kcal_per_mol": 87.3}
{"bond": "C-H", "radicals_formed": "NC(=O)[CH]C=NCC(F)(F)F + hydrogen atom, [H]", "enthalpy_of_homolysis_kcal_per_mol": 86.5}
{"bond": "C-N", "radicals_formed": "[N]=CCC(N)=O + [CH2]C(F)(F)F", "enthalpy_of_homolysis_kcal_per_mol": 77.9}
{"bond": "C-C", "radicals_formed": "N[C]=O + [CH2]C=NCC(F)(F)F", "enthalpy_of_homolysis_kcal_per_mol": 77.2}

CCNCC(=O)OC

{"bond": "C-H", "radicals_formed": "[CH2]CNCC(=O)OC + hydrogen atom, [H]", "enthalpy_of_homolysis_kcal_per_mol": 101.9}
{"bond": "C-O", "radicals_formed": "CCNC[C]=O + methoxy radical, C[O]", "enthalpy_of_homolysis_kcal_per_mol": 99.6}
{"bond": "C-H", "radicals_formed": "[CH2]OC(=O)CNCC + hydrogen atom, [H]", "enthalpy_of_homolysis_kcal_per_mol": 99.5}
{"bond": "N-H", "radicals_formed": "CC[N]CC(=O)OC + hydrogen atom, [H]", "enthalpy_of_homolysis_kcal_per_mol": 97.4}
{"bond": "C-H", "radicals_formed": "C[CH]NCC(=O)OC + hydrogen atom, [H]", "enthalpy_of_homolysis_kcal_per_mol": 92.2}
{"bond": "C-C", "radicals_formed": "[CH2]NCC + CO[C]=O", "enthalpy_of_homolysis_kcal_per_mol": 86.2}
{"bond": "C-C", "radicals_formed": "methyl radical, [CH3] + [CH2]NCC(=O)OC", "enthalpy_of_homolysis_kcal_per_mol": 82.9}
{"bond": "C-N", "radicals_formed": "ethyl radical, [CH2]C + COC(=O)C[NH]", "enthalpy_of_homolysis_kcal_per_mol": 82.9}
{"bond": "C-H", "radicals_formed": "CCN[CH]C(=O)OC + hydrogen atom, [H]", "enthalpy_of_homolysis_kcal_per_mol": 79.7}
{"bond": "C-N", "radicals_formed": "CC[NH] + [CH2]C(=O)OC", "enthalpy_of_homolysis_kcal_per_mol": 79.1}

COC(=O)CC(O)C(N)O

{"bond": "O-H", "radicals_formed": "COC(=O)CC(O)C(N)[O] + hydrogen atom, [H]", "enthalpy_of_homolysis_kcal_per_mol": 108.7}
{"bond": "O-H", "radicals_formed": "COC(=O)CC([O])C(N)O + hydrogen atom, [H]", "enthalpy_of_homolysis_kcal_per_mol": 108.5}
{"bond": "N-H", "radicals_formed": "COC(=O)CC(O)C([NH])O + hydrogen atom, [H]", "enthalpy_of_homolysis_kcal_per_mol": 102.7}
{"bond": "C-O", "radicals_formed": "methoxy radical, C[O] + NC(O)C(O)C[C]=O", "enthalpy_of_homolysis_kcal_per_mol": 101.9}
{"bond": "C-O", "radicals_formed": "COC(=O)C[CH]C(N)O + hydroxyl radical, [OH]", "enthalpy_of_homolysis_kcal_per_mol": 99.7}
{"bond": "C-H", "radicals_formed": "[CH2]OC(=O)CC(O)C(N)O + hydrogen atom, [H]", "enthalpy_of_homolysis_kcal_per_mol": 99.7}
{"bond": "C-C", "radicals_formed": "CO[C]=O + [CH2]C(O)C(N)O", "enthalpy_of_homolysis_kcal_per_mol": 97.1}
{"bond": "C-H", "radicals_formed": "COC(=O)[CH]C(O)C(N)O + hydrogen atom, [H]", "enthalpy_of_homolysis_kcal_per_mol": 96.7}
{"bond": "C-O", "radicals_formed": "COC(=O)CC(O)[CH]N + hydroxyl radical, [OH]", "enthalpy_of_homolysis_kcal_per_mol": 95.6}
{"bond": "C-H", "radicals_formed": "COC(=O)CC(O)[C](N)O + hydrogen atom, [H]", "enthalpy_of_homolysis_kcal_per_mol": 95.2}
{"bond": "C-H", "radicals_formed": "COC(=O)C[C](O)C(N)O + hydrogen atom, [H]", "enthalpy_of_homolysis_kcal_per_mol": 94.2}
{"bond": "C-O", "radicals_formed": "methyl radical, [CH3] + NC(O)C(O)CC([O])=O", "enthalpy_of_homolysis_kcal_per_mol": 90.0}
{"bond": "C-N", "radicals_formed": "COC(=O)CC(O)[CH]O + amino radical, [NH2]", "enthalpy_of_homolysis_kcal_per_mol": 89.6}
{"bond": "C-C", "radicals_formed": "COC(=O)C[CH]O + N[CH]O", "enthalpy_of_homolysis_kcal_per_mol": 86.2}
{"bond": "C-C", "radicals_formed": "[CH2]C(=O)OC + NC(O)[CH]O", "enthalpy_of_homolysis_kcal_per_mol": 84.9}

C=CCC(O)CO

{"bond": "C-H", "radicals_formed": "[CH]=CCC(O)CO + hydrogen atom, [H]", "enthalpy_of_homolysis_kcal_per_mol": 111.3}
{"bond": "O-H", "radicals_formed": "C=CCC([O])CO + hydrogen atom, [H]", "enthalpy_of_homolysis_kcal_per_mol": 108.2}
{"bond": "C-H", "radicals_formed": "C=[C]CC(O)CO + hydrogen atom, [H]", "enthalpy_of_homolysis_kcal_per_mol": 107.8}
{"bond": "O-H", "radicals_formed": "C=CCC(O)C[O] + hydrogen atom, [H]", "enthalpy_of_homolysis_kcal_per_mol": 106.2}
{"bond": "C-C", "radicals_formed": "vinyl radical, [CH]=C + [CH2]C(O)CO", "enthalpy_of_homolysis_kcal_per_mol": 101.8}
{"bond": "C-O", "radicals_formed": "C=CC[CH]CO + hydroxyl radical, [OH]", "enthalpy_of_homolysis_kcal_per_mol": 98.6}
{"bond": "C-O", "radicals_formed": "[CH2]C(O)CC=C + hydroxyl radical, [OH]", "enthalpy_of_homolysis_kcal_per_mol": 96.6}
{"bond": "C-H", "radicals_formed": "C=CCC(O)[CH]O + hydrogen atom, [H]", "enthalpy_of_homolysis_kcal_per_mol": 95.4}
{"bond": "C-H", "radicals_formed": "C=CC[C](O)CO + hydrogen atom, [H]", "enthalpy_of_homolysis_kcal_per_mol": 94.9}
{"bond": "C-H", "radicals_formed": "C=C[CH]C(O)CO + hydrogen atom, [H]", "enthalpy_of_homolysis_kcal_per_mol": 87.7}
{"bond": "C-C", "radicals_formed": "C=CC[CH]O + [CH2]O", "enthalpy_of_homolysis_kcal_per_mol": 85.2}
{"bond": "C-C", "radicals_formed": "allyl radical, [CH2]C=C + O[CH]CO", "enthalpy_of_homolysis_kcal_per_mol": 72.7}